## Computed acidities of CC(C)(CCN)C(=O)O (isolated molecules, 298.15 K, machine-learned potential, ±0.02 eV)

ion formed: atom; deprotonation enthalpy (eV)
CC(C)(CCN)C(=O)[O-]: O; 14.838